Bond dissociation enthalpy by substituent (calculated, isolated molecules, 298.15 K, ±0.02 eV):

| substituent | molecule | product | bond dissociation enthalpy (eV) |
| --- | --- | --- | --- |
| ethyl | CCCC(Br)CC | CC[CH]CCC + [Br] | 3.123 |
| hydroxymethyl | CCCC(Br)CO | CCC[CH]CO + [Br] | 3.190 |
| isopropenyl | C=C(C)C(Br)CCC | C=C(C)[CH]CCC + [Br] | 2.574 |
| H | CCCCBr | [CH2]CCC + [Br] | 3.093 |
| 4-cyanophenyl | CCCC(Br)c1ccc(C#N)cc1 | CCC[CH]c1ccc(C#N)cc1 + [Br] | 2.513 |
| 2-furyl | CCCC(Br)c1ccco1 | CCC[CH]c1ccco1 + [Br] | 2.421 |
| benzyl | CCCC(Br)Cc1ccccc1 | CCC[CH]Cc1ccccc1 + [Br] | 3.134 |
| acetoxy | CCCC(Br)OC(C)=O | CCC[CH]OC(C)=O + [Br] | 3.012 |

| substituent | molecule | product | bond dissociation enthalpy (eV) |
| --- | --- | --- | --- |
| acetoxy | CC(=O)OCS(=O)(=O)NCF | CC(=O)O[CH]S(=O)(=O)NCF + [H] | 4.334 |
| methoxy | COCS(=O)(=O)NCF | CO[CH]S(=O)(=O)NCF + [H] | 4.158 |
| cyano | N#CCS(=O)(=O)NCF | N#C[CH]S(=O)(=O)NCF + [H] | 4.209 |
| hydroxy | O=S(=O)(CO)NCF | O=S(=O)([CH]O)NCF + [H] | 4.096 |
| nitro | O=[N+]([O-])CS(=O)(=O)NCF | O=[N+]([O-])[CH]S(=O)(=O)NCF + [H] | 4.417 |
| H | CS(=O)(=O)NCF | [CH2]S(=O)(=O)NCF + [H] | 4.520 |
| fluoro | O=S(=O)(CF)NCF | O=S(=O)([CH]F)NCF + [H] | 4.383 |
| vinyl | C=CCS(=O)(=O)NCF | C=C[CH]S(=O)(=O)NCF + [H] | 3.855 |
| methyl | CCS(=O)(=O)NCF | C[CH]S(=O)(=O)NCF + [H] | 4.350 |
| chloro | O=S(=O)(CCl)NCF | O=S(=O)([CH]Cl)NCF + [H] | 4.267 |
| ethynyl | C#CCS(=O)(=O)NCF | C#C[CH]S(=O)(=O)NCF + [H] | 3.985 |
| ethyl | CCCS(=O)(=O)NCF | CC[CH]S(=O)(=O)NCF + [H] | 4.363 |

| substituent | molecule | product | bond dissociation enthalpy (eV) |
| --- | --- | --- | --- |
| acetyl | CC(=O)c1cccc(N)c1 | CC(=O)c1c[c]cc(N)c1 + [H] | 4.885 |
| methylthio | CSc1cccc(N)c1 | CSc1c[c]cc(N)c1 + [H] | 4.826 |
| methoxy | COc1cccc(N)c1 | COc1c[c]cc(N)c1 + [H] | 4.869 |
| trifluoromethyl | Nc1cccc(C(F)(F)F)c1 | Nc1c[c]cc(C(F)(F)F)c1 + [H] | 4.903 |
| bromo | Nc1cccc(Br)c1 | Nc1c[c]cc(Br)c1 + [H] | 4.882 |
| cyano | N#Cc1cccc(N)c1 | N#Cc1c[c]cc(N)c1 + [H] | 4.907 |
| hydroxymethyl | Nc1cccc(CO)c1 | Nc1c[c]cc(CO)c1 + [H] | 4.873 |
| dimethylamino | CN(C)c1cccc(N)c1 | CN(C)c1c[c]cc(N)c1 + [H] | 4.861 |
| isopropyl | CC(C)c1cccc(N)c1 | CC(C)c1c[c]cc(N)c1 + [H] | 4.866 |
| chloro | Nc1cccc(Cl)c1 | Nc1c[c]cc(Cl)c1 + [H] | 4.886 |
| phenyl | Nc1cccc(-c2ccccc2)c1 | Nc1c[c]cc(-c2ccccc2)c1 + [H] | 4.876 |
| tert-butyl | CC(C)(C)c1cccc(N)c1 | CC(C)(C)c1c[c]cc(N)c1 + [H] | 4.864 |